## Effects of one substituent (computed, gas phase, 298.15 K, machine-learned potential, ±1.8 kJ/mol)

### Addition of methanol to the carbonyl group with CO

substituent	molecule	product	reaction enthalpy (kJ/mol)
H	CC(CC=O)C(C)(C)C	COC(O)CC(C)C(C)(C)C	-44.8
propynyl	CC#CCC(CC=O)C(C)(C)C	CC#CCC(CC(O)OC)C(C)(C)C	-43.0
carboxy	CC(C)(C)C(CC=O)CC(=O)O	COC(O)CC(CC(=O)O)C(C)(C)C	-43.5
chloromethyl	CC(C)(C)C(CC=O)CCCl	COC(O)CC(CCCl)C(C)(C)C	-47.3
formyl	CC(C)(C)C(CC=O)CC=O	COC(O)CC(CC=O)C(C)(C)C	-53.9
allyl	C=CCCC(CC=O)C(C)(C)C	C=CCCC(CC(O)OC)C(C)(C)C	-45.7

### Bond dissociation enthalpy

substituent	molecule	product	bond dissociation enthalpy (kJ/mol)
ethynyl	C#CCOB(O)O	C#CCO[B]O + [OH]	622.4
ethyl	CCCOB(O)O	CCCO[B]O + [OH]	621.5
trimethylsilyl	C[Si](C)(C)COB(O)O	C[Si](C)(C)CO[B]O + [OH]	619.1
4-nitrophenyl	O=[N+]([O-])c1ccc(COB(O)O)cc1	O=[N+]([O-])c1ccc(CO[B]O)cc1 + [OH]	627.2
isopropyl	CC(C)COB(O)O	CC(C)CO[B]O + [OH]	621.9
oxiranyl	OB(O)OCC1CO1	[OH] + O[B]OCC1CO1	626.4
2-hydroxyethyl	OCCCOB(O)O	O[B]OCCCO + [OH]	621.1
difluoromethyl	OB(O)OCC(F)F	[OH] + O[B]OCC(F)F	622.9
silyl	OB(O)OC[SiH3]	[OH] + O[B]OC[SiH3]	622.0
4-pyridyl	OB(O)OCc1ccncc1	[OH] + O[B]OCc1ccncc1	620.7
propargyl	C#CCCOB(O)O	C#CCCO[B]O + [OH]	621.7
2-thienyl	OB(O)OCc1cccs1	[OH] + O[B]OCc1cccs1	623.4
H	COB(O)O	CO[B]O + [OH]	621.8
chloro	OB(O)OCCl	[OH] + O[B]OCCl	624.7
4-aminophenyl	Nc1ccc(COB(O)O)cc1	Nc1ccc(CO[B]O)cc1 + [OH]	621.2
acetoxy	CC(=O)OCOB(O)O	CC(=O)OCO[B]O + [OH]	641.8
phenoxy	OB(O)OCOc1ccccc1	[OH] + O[B]OCOc1ccccc1	621.8
carbamoyl	NC(=O)COB(O)O	NC(=O)CO[B]O + [OH]	620.4
isopropenyl	C=C(C)COB(O)O	C=C(C)CO[B]O + [OH]	623.8
fluoromethyl	OB(O)OCCF	[OH] + O[B]OCCF	620.1

### Esterification with methanol with CO

substituent	molecule	product	reaction enthalpy (kJ/mol)
hydroxy	O=C(O)N(O)S	COC(=O)N(O)S + O	-20.6
acetyl	CC(=O)N(S)C(=O)O	COC(=O)N(S)C(C)=O + O	-10.0
4-nitrophenyl	O=C(O)N(S)c1ccc([N+](=O)[O-])cc1	COC(=O)N(S)c1ccc([N+](=O)[O-])cc1 + O	-20.9
H	O=C(O)NS	COC(=O)NS + O	-19.2
tert-butyl	CC(C)(C)N(S)C(=O)O	COC(=O)N(S)C(C)(C)C + O	-20.6
propargyl	C#CCN(S)C(=O)O	C#CCN(S)C(=O)OC + O	-19.5